Computed geometry (gas phase, Å, at the energy minimum)

c1cncc(CO[C@@H]2CCN[C@H]3COCC[C@@H]32)c1, C14H20N2O2

38
c1cncc(CO[C@@H]2CCN[C@H]3COCC[C@@H]32)c1 C14H20N2O2
H -1.35 2.47 -0.98
C 0.91 -0.20 2.24
C 0.03 -0.71 1.11
H 0.12 2.36 2.29
H 1.66 0.49 1.81
H -2.02 2.07 1.13
H -0.71 -1.38 1.57
H 0.92 -3.32 1.29
C -1.52 1.19 1.56
C -0.76 0.44 0.48
H -2.30 0.54 1.97
C -0.61 1.11 -2.46
H 1.46 0.54 -2.62
H 2.30 -3.13 0.20
C 1.65 -1.38 2.86
C 0.46 0.43 -3.03
C -0.40 2.00 -1.27
H 0.92 -2.06 3.31
C 0.23 -0.40 -4.11
C -1.87 0.92 -3.02
O 0.17 1.30 -0.18
C 0.87 -1.50 0.12
H -2.73 1.43 -2.60
H 0.30 2.80 -1.50
C -0.59 1.63 2.68
H -1.16 2.11 3.48
C -1.07 -0.52 -4.59
C 1.62 -2.59 0.86
H 2.34 -1.04 3.63
H 1.58 -0.84 -0.37
H 0.23 -1.95 -0.65
N -2.11 0.12 -4.07
H -1.45 0.02 -0.26
O 2.43 -2.06 1.90
H 0.65 0.74 4.02
H -1.29 -1.16 -5.44
N 0.08 0.45 3.24
H 1.03 -0.95 -4.58

Rotational constants (GHz): 0.735, 0.269, 0.216

c1cncc(CO[C@@H]2CCS[C@@H]3Cc4ncnnc4[C@@H]23)c1, C15H16N4OS

37
c1cncc(CO[C@@H]2CCS[C@@H]3Cc4ncnnc4[C@@H]23)c1 C15H16N4OS
C -0.23 -3.33 1.15
C -0.55 -2.63 -0.01
N 2.33 2.69 -2.12
C 2.47 1.65 -2.97
C 0.38 -2.62 -1.05
C -1.50 1.62 2.60
H -2.41 -0.23 2.06
H 2.32 -3.32 -1.66
H 0.24 4.22 -0.57
C 1.78 -3.99 0.32
C -1.06 0.27 0.46
H -0.65 1.17 3.12
H 0.90 1.89 1.29
S -0.97 3.21 1.91
H 1.75 3.95 0.31
O -1.70 -0.54 -0.51
H -2.26 1.86 3.35
C -2.06 0.67 1.55
N 0.91 -4.01 1.32
C -0.55 1.51 -0.25
N 0.71 0.41 -2.17
H -2.43 -1.99 0.80
H -1.41 2.03 -0.69
C -1.86 -1.90 -0.13
N 1.74 0.55 -3.03
C 0.91 3.45 -0.18
H 0.18 -2.04 -1.94
C 0.52 1.38 -1.31
H -0.93 -3.35 1.98
H -2.47 -2.33 -0.93
H -0.22 -0.27 0.90
C 0.16 2.47 0.72
H -2.92 1.13 1.06
C 1.34 2.53 -1.28
H 3.28 1.71 -3.69
C 1.57 -3.31 -0.88
H 2.70 -4.54 0.47

Rotational constants (GHz): 0.375, 0.245, 0.170

c1cncc(COCc2cccc3ccccc23)c1, C17H15NO

34
c1cncc(COCc2cccc3ccccc23)c1 C17H15NO
H 1.31 0.09 -4.72
H -4.59 1.76 2.92
C 0.13 -0.99 -0.39
H -3.55 1.97 0.64
H 0.18 1.51 0.17
H 4.33 -1.58 -2.18
H -1.85 -0.79 0.36
O -1.46 0.81 -0.90
C 2.39 -1.33 -1.27
H -1.78 -1.11 -1.37
C 2.78 -1.86 -0.01
C -1.57 1.61 1.40
H -3.12 1.28 4.86
C 1.61 -0.30 -3.76
H 3.80 -2.19 0.12
N -1.38 1.23 3.77
C 1.88 -1.94 1.01
C 3.32 -1.24 -2.34
C -2.70 1.38 3.87
C 1.06 -0.89 -1.47
C 2.93 -0.74 -3.56
H -0.32 -0.01 -2.89
C -0.84 1.34 2.55
C -2.95 1.77 1.52
H -1.03 2.69 -0.38
C -3.52 1.65 2.78
C -0.90 1.70 0.05
H 2.17 -2.34 1.97
C 0.69 -0.37 -2.74
H -0.16 -1.57 1.64
C -1.30 -0.56 -0.56
C 0.55 -1.50 0.82
H 3.65 -0.68 -4.37
H 0.23 1.20 2.49

Rotational constants (GHz): 0.907, 0.219, 0.189